## Reaction enthalpies from bond strengths, calculated (gas phase, 298.15 K, bond dissociation enthalpies in kJ/mol, from a machine-learned potential, ±2 kJ/mol)

NC(Br)C(=O)OCC(=O)O + C -> COCC(=O)O + NC(Br)C=O
Broken: O-C in NC(Br)C(=O)OCC(=O)O 427.2, C-H in C 438.0
Formed: O-C in COCC(=O)O 354.2, C-H in NC(Br)C=O 388.3
ΔH = 865.2 - 742.5 = 122.7 kJ/mol